# Bird cut from germanium, Ge27H32, heated, 1.5 ps at each temperature, computed

| temperature (K) | bonds left from before heating | pieces | outcome |
| --- | --- | --- | --- |
| 300 | 100% | 1 | bends but holds |
| 700 | 100% | 1 | holds its shape |
| 1100 | 100% | 1 | holds its shape |
| 1600 | 100% | 1 | bends but holds |
| 2200 | 91% | 1 | bends but holds |